Computed conformers (isolated molecules, atoms numbered as in the SMILES, hydrogens last, ±0.4 kJ/mol):

**N=C(S)CCN**

conformer	shape	ΔE (kJ/mol)
1	N1-C2-S3-H8 -171°; N1-C2-C4-C5 126°; C2-C4-C5-N6 82°; C4-C5-N6-H13 70°	0.0
2	N1-C2-S3-H8 -2°; N1-C2-C4-C5 95°; C2-C4-C5-N6 -62°; C4-C5-N6-H13 -174°	2.2
3	N1-C2-S3-H8 -172°; N1-C2-C4-C5 96°; C2-C4-C5-N6 66°; C4-C5-N6-H13 -79°	2.7
4	N1-C2-S3-H8 4°; N1-C2-C4-C5 25°; C2-C4-C5-N6 -67°; C4-C5-N6-H13 -64°; hydrogen bond N1-H···N6 2.18 Å	3.8
5	N1-C2-S3-H8 5°; N1-C2-C4-C5 -87°; C2-C4-C5-N6 67°; C4-C5-N6-H13 -52°	3.9

**F[C@@H]1C[C@H]1c1ccc(C(F)(F)F)cc1**

conformer	shape	ΔE (kJ/mol)
1	C3-C4-C5-C6 34°; C7-C8-C9-F10 153°	0.0
2	C3-C4-C5-C6 155°; C7-C8-C9-F10 76°	2.9

**C#COc1ncnc(SC)n1**

conformer	shape	ΔE (kJ/mol)
1	C2-O3-C4-N5 -180°; N7-C8-S9-C10 180°	0.0
2	C2-O3-C4-N5 0°; N7-C8-S9-C10 -180°	1.1
3	C2-O3-C4-N5 180°; N7-C8-S9-C10 0°	2.0
4	C2-O3-C4-N5 -1°; N7-C8-S9-C10 0°	3.1

**ClC[N@@]1C[C@@H]1Br**

conformer	shape	ΔE (kJ/mol)
1	Cl1-C2-N3-C4 -35°	0.0
2	Cl1-C2-N3-C4 85°	14.7
3	Cl1-C2-N3-C4 -151°	15.2

**C#CCCO[SiH2]C(=O)O**

conformer	shape	ΔE (kJ/mol)
1	C2-C3-C4-O5 179°; C3-C4-O5-Si6 -173°; C4-O5-Si6-C7 -64°; O5-Si6-C7-O8 12°; Si6-C7-O9-H17 -178°	0.0
2	C2-C3-C4-O5 -178°; C3-C4-O5-Si6 -128°; C4-O5-Si6-C7 62°; O5-Si6-C7-O8 176°; Si6-C7-O9-H17 -179°	0.7
3	C2-C3-C4-O5 -179°; C3-C4-O5-Si6 -174°; C4-O5-Si6-C7 -67°; O5-Si6-C7-O8 -171°; Si6-C7-O9-H17 180°	1.0
4	C2-C3-C4-O5 65°; C3-C4-O5-Si6 -128°; C4-O5-Si6-C7 -70°; O5-Si6-C7-O8 -169°; Si6-C7-O9-H17 179°	2.3

**CC[C@@H]1CC[C@@H](NCc2cccnc2)C[C@H]1CN**

conformer	shape	ΔE (kJ/mol)
1	C1-C2-C3-C4 -56°; C5-C6-N7-C8 -164°; C6-N7-C8-C9 174°; N7-C8-C9-C10 56°; C15-C16-C17-N18 69°; C2 on C3 equatorial; N7 on C6 equatorial; C17 on C16 equatorial	0.0
2	C1-C2-C3-C4 -58°; C5-C6-N7-C8 -174°; C6-N7-C8-C9 68°; N7-C8-C9-C10 51°; C15-C16-C17-N18 69°; C2 on C3 equatorial; N7 on C6 equatorial; C17 on C16 equatorial	1.3
3	C1-C2-C3-C4 71°; C5-C6-N7-C8 -168°; C6-N7-C8-C9 172°; N7-C8-C9-C10 49°; C15-C16-C17-N18 -59°; C2 on C3 equatorial; N7 on C6 equatorial; C17 on C16 equatorial	2.5
4	C1-C2-C3-C4 68°; C5-C6-N7-C8 -70°; C6-N7-C8-C9 -56°; N7-C8-C9-C10 101°; C15-C16-C17-N18 67°; C2 on C3 equatorial; N7 on C6 equatorial; C17 on C16 equatorial	2.7
5	C1-C2-C3-C4 -56°; C5-C6-N7-C8 -175°; C6-N7-C8-C9 174°; N7-C8-C9-C10 -46°; C15-C16-C17-N18 -56°; C2 on C3 equatorial; N7 on C6 equatorial; C17 on C16 equatorial	3.0